Cube of single atoms of H, O and Si, Si8H6O4, computed

Start (Å):
Si (-0.05, -0.07, -0.07); O (1.47, 0.11, 0.02); Si (2.90, -0.09, -0.03); Si (2.99, 2.70, -0.05); H (1.97, 2.96, 0.08); Si (0.49, 2.94, 0.02); H (-0.04, 2.07, 0.05); Si (0.05, -0.08, 2.16); O (2.00, -0.02, 3.02); H (2.99, 0.52, 3.01); O (3.02, 1.93, 2.96); Si (2.65, 2.94, 2.92); O (1.29, 3.03, 2.97); H (-0.11, 2.86, 3.02); Si (0.03, 1.40, 2.88); Si (2.95, 0.03, 1.46); H (3.05, 2.96, 1.53); H (0.13, 2.97, 1.49)

Relaxed: Si8H6O4
Energy released: 58.6 eV, ±2%

Heart of single atoms of S and Zn, Zn10S10

Start (Å):
S (-0.05, 2.48, 0.02); Zn (1.10, 4.70, 0.10); S (3.10, 5.72, -0.01); Zn (5.44, 5.64, -0.04); S (7.23, 4.01, 0.00); Zn (7.90, 1.87, 0.02); S (7.25, -0.34, 0.08); Zn (5.58, -2.22, -0.12); S (3.87, -3.89, -0.02); Zn (2.10, -5.57, 0.04); S (0.63, -7.36, 0.00); Zn (-2.20, -5.48, 0.06); S (-3.84, -3.95, 0.02); Zn (-5.69, -2.24, 0.04); S (-7.12, -0.34, 0.00); Zn (-7.98, 1.92, 0.03); S (-7.27, 4.15, -0.05); Zn (-5.59, 5.63, -0.05); S (-2.98, 5.80, -0.05); Zn (-1.02, 4.64, 0.08)

Relaxed: Zn10S10
Energy released: 19.5 eV, ±2%

Tree of single atoms of Si, Si12

Start (Å):
Si (-0.05, 0.02, -0.02); Si (-0.01, 2.34, -0.09); Si (-0.08, 4.76, 0.02); Si (-0.06, 7.18, 0.15); Si (-0.01, 9.28, -0.00); Si (0.02, 11.78, 0.01); Si (-5.01, 5.02, -0.01); Si (-2.47, 4.17, -0.04); Si (2.44, 4.19, -0.04); Si (4.97, 4.95, -0.04); Si (-3.25, 9.25, 0.05); Si (3.24, 9.19, -0.06)

Relaxed: Si12
Energy released: 19.8 eV, ±2%

Relaxed positions (Å):
Si 1.15 3.86 -2.15
Si -1.11 3.88 -1.32
Si 1.35 5.82 0.93
Si -0.02 7.42 2.06
Si -1.82 7.69 0.39
Si -0.67 8.24 -1.64
Si 0.23 6.04 -1.23
Si -0.86 5.00 0.70
Si 1.10 3.36 0.24
Si 2.65 5.33 -0.92
Si -2.11 6.26 2.27
Si -0.15 9.22 0.60